## Conformers of C=CC/C=C\N[C@@H](C=C)c1ccc(Cl)cc1, calculated (isolated molecules, atoms numbered as in the SMILES, hydrogens last, machine-learned potential, ±0.1 kcal/mol)

conformer	shape	relative energy (kcal/mol)
1	C1-C2-C3-C4 119°; C2-C3-C4-C5 -71°; C4-C5-N6-C7 161°; C5-N6-C7-C8 170°; N6-C7-C8-C9 122°	0.00
2	C1-C2-C3-C4 3°; C2-C3-C4-C5 -100°; C4-C5-N6-C7 152°; C5-N6-C7-C8 171°; N6-C7-C8-C9 123°	0.74
3	C1-C2-C3-C4 4°; C2-C3-C4-C5 -77°; C4-C5-N6-C7 -142°; C5-N6-C7-C8 175°; N6-C7-C8-C9 -119°	0.96
4	C1-C2-C3-C4 6°; C2-C3-C4-C5 83°; C4-C5-N6-C7 -171°; C5-N6-C7-C8 71°; N6-C7-C8-C9 5°	1.47
5	C1-C2-C3-C4 117°; C2-C3-C4-C5 117°; C4-C5-N6-C7 -149°; C5-N6-C7-C8 172°; N6-C7-C8-C9 -119°	1.73